Effects of one substituent (computed, gas phase, 298.15 K, machine-learned potential, ±0.6 kcal/mol)

Bond dissociation enthalpy:

substituent	molecule	product	bond dissociation enthalpy (kcal/mol)
bromo	CC(=O)Nc1cccc2ccc(Br)cc12	CC(=O)Nc1cccc2ccc(Br)[c]c12 + [H]	111.1
isopropyl	CC(=O)Nc1cccc2ccc(C(C)C)cc12	CC(=O)Nc1cccc2ccc(C(C)C)[c]c12 + [H]	109.7
acetyl	CC(=O)Nc1cccc2ccc(C(C)=O)cc12	CC(=O)Nc1cccc2ccc(C(C)=O)[c]c12 + [H]	109.6
methylsulfonyl	CC(=O)Nc1cccc2ccc(S(C)(=O)=O)cc12	CC(=O)Nc1cccc2ccc(S(C)(=O)=O)[c]c12 + [H]	112.0
aminomethyl	CC(=O)Nc1cccc2ccc(CN)cc12	CC(=O)Nc1cccc2ccc(CN)[c]c12 + [H]	110.4

substituent	molecule	product	bond dissociation enthalpy (kcal/mol)
nitro	O=C(CC1CCC1)C(=O)C[N+](=O)[O-]	O=[C]CC1CCC1 + O=[C]C[N+](=O)[O-]	75.2
methylsulfonyl	CS(=O)(=O)CC(=O)C(=O)CC1CCC1	CS(=O)(=O)C[C]=O + O=[C]CC1CCC1	76.4
vinyl	C=CCC(=O)C(=O)CC1CCC1	C=CC[C]=O + O=[C]CC1CCC1	73.1
silyl	O=C(C[SiH3])C(=O)CC1CCC1	O=[C]C[SiH3] + O=[C]CC1CCC1	73.8
fluoro	O=C(CF)C(=O)CC1CCC1	O=[C]CF + O=[C]CC1CCC1	73.2

Esterification with methanol with CO:

substituent	molecule	product	reaction enthalpy (kcal/mol)
H	CC(=O)CCCC(=O)O	COC(=O)CCCC(C)=O + O	-5.0
4-cyanophenyl	CC(=O)CCC(C(=O)O)c1ccc(C#N)cc1	COC(=O)C(CCC(C)=O)c1ccc(C#N)cc1 + O	-5.4
methyl	CC(=O)CCC(C)C(=O)O	COC(=O)C(C)CCC(C)=O + O	-5.4
aminomethyl	CC(=O)CCC(CN)C(=O)O	COC(=O)C(CN)CCC(C)=O + O	-2.4
isopropyl	CC(=O)CCC(C(=O)O)C(C)C	COC(=O)C(CCC(C)=O)C(C)C + O	-5.3